Calculated geometry (gas phase, Å, at the energy minimum)

15
C4H8FPS
H -1.6484 -1.3576 -1.0877
H -1.0065 -0.3592 1.4396
S 0.5570 -2.0756 -0.2406
C -1.2776 0.5694 0.9371
H -2.2356 0.4515 0.4335
C -0.6309 -1.4674 -1.4368
C 1.4546 1.1358 0.8825
H -1.3923 1.3580 1.6802
P 0.0115 1.1117 -0.2455
H 1.5344 0.1980 1.4348
H 2.3668 1.2937 0.3089
C 0.3879 -0.4585 -1.1164
H 1.1370 -0.3510 -1.8932
H 1.3489 1.9613 1.5850
F -0.6068 -2.0100 -2.6814

Structure: CP(C)[C@H]1S[C@@H]1F

36
C11H21OPS2
H -2.6929 -2.3030 0.0778
H -3.7248 -0.9089 -0.2751
H -1.0851 0.4556 3.1376
H -0.0486 2.9457 3.2114
O -2.8461 -0.8928 1.5980
S 2.0309 2.1652 2.2725
C 0.8501 -0.4765 -1.0232
H -0.6319 -1.8047 1.8120
C 0.1768 -1.3488 1.2413
C -2.7964 -1.2203 0.2105
H 0.9978 -2.0729 1.2229
C 0.4613 1.9859 3.1983
S 1.2287 1.1774 -0.3823
H -3.6357 -1.2900 1.9688
H -0.2146 1.2385 -4.3175
C -1.6290 -0.5065 -0.4418
P 0.5624 -0.5060 -2.8624
C -0.1190 1.1612 -3.2340
H -1.6274 0.5379 -0.1298
C 0.6839 -0.1268 2.0149
H 2.7434 0.6266 -2.9135
H 1.7591 -1.0796 -0.9036
H 0.6980 1.6961 4.2207
C -0.3387 0.9033 2.4839
H -1.8217 -0.5154 -1.5185
H 2.6942 0.1235 1.1987
C 1.7570 0.6748 1.2793
H -1.1089 1.2826 -2.7985
H 1.1722 -0.5153 2.9171
H -0.8590 1.3345 1.6315
C -0.2648 -1.1609 -0.2187
H 2.8832 -1.1163 -3.2420
C 2.2875 -0.2228 -3.4232
H 2.2812 -0.0352 -4.4967
H 0.5250 1.9666 -2.8806
H -0.3477 -2.1727 -0.6357

Structure: CP(C)[C@H]1S[C@H]2SCC[C@H]2C[C@H]1CCO

34
C11H18ClN2PS
C -2.2603 -2.0825 -1.1854
H 3.1935 0.1226 -1.3843
H 2.0624 -1.4838 0.4179
H 0.3046 -0.8592 3.6485
H -3.7856 0.5852 1.0279
C -0.1249 2.5632 -0.9197
H 0.2045 0.5776 2.6479
C 1.6726 0.4790 0.1040
N 2.2859 -0.5992 0.8546
C 0.3353 0.1569 -0.6002
H 3.2480 1.7503 -0.7299
H -1.4008 -2.2341 -1.8379
S -0.6635 -1.3311 1.5410
N -0.3656 3.5403 -0.3486
H -0.5174 1.1418 -2.3874
C 2.5786 0.9544 -1.0496
H -3.1516 -2.3710 -1.7422
Cl 1.7708 0.3457 -3.6093
H 0.4931 -0.7524 -1.1921
C 0.4842 -0.4765 2.6436
C 1.6508 1.4222 -2.1795
H -3.4946 -1.1462 1.2937
H 2.5387 0.1012 2.7969
H 1.8723 2.4179 -2.5473
P -2.4148 -0.3042 -0.7548
H -4.6592 -0.6016 0.0628
C 0.2223 1.3166 -1.6098
C 1.9600 -0.6614 2.2686
C -0.8911 -0.0369 0.2865
H -1.0890 0.8930 0.8319
H 2.3042 -1.6294 2.6302
H -2.1651 -2.7260 -0.3112
C -3.7046 -0.3869 0.5422
H 1.5062 1.3142 0.7910

Structure: CP(C)[C@H]1SCCN[C@H]2C[C@@H](Cl)[C@H](C#N)[C@H]12